Computed geometry of CSCC(=O)/C=C\N, C5H9NOS (isolated molecules, Å, at the energy minimum)

17
CSCC(=O)/C=C\N
C -1.058 1.778 -1.772
S -0.837 2.345 -0.077
C 0.755 1.568 0.288
C 0.643 0.062 0.223
O 1.042 -0.525 -0.789
C 0.045 -0.615 1.345
C -0.093 -1.970 1.374
N 0.274 -2.804 0.388
H -1.122 0.694 -1.818
H -1.989 2.212 -2.125
H -0.238 2.121 -2.399
H 1.505 1.903 -0.426
H 1.019 1.901 1.290
H -0.305 -0.039 2.187
H -0.531 -2.444 2.244
H 0.703 -2.394 -0.430
H 0.188 -3.793 0.497

Rotational constants (GHz): 3.497, 0.920, 0.865